Heats of reaction, computed (gas phase, 298.15 K, ±0.6 kcal/mol)

reaction: heat of reaction (kcal/mol), Gibbs energy of reaction (kcal/mol)
C=CC(O)C(=O)CO + BrBr (bromine) = O=C(CO)C(O)C(Br)CBr: -29.8, -17.9
C=CC(O)C(=O)CO + C (methane) = C=CC(O)C(C)=O + CO (methanol): 5.1, 3.1
C=CC(O)C(=O)CO + O (water) = CC(O)C(O)C(=O)CO: -15.2, -3.4
C=CC(O)C(=O)CO = C=CC(=O)C(=O)CO + [H][H] (hydrogen): 18.1, 9.2
C=CCC(O)C(=O)CO + O (water) = C=CCC(O)C(O)(O)CO: -7.1, 4.7
C=CCC(O)C(=O)CO + Br (hydrogen bromide) = CC(Br)CC(O)C(=O)CO: -19.7, -8.8
C=CCC(O)C(=O)CO + NO (hydroxylamine) = C=CCC(O)C(CO)=NO + O (water): -7.8, -6.1
C=CCC(O)C(=O)CO + CO (methanol) = C=CCC(O)C(O)(CO)OC: -9.3, 3.8